Geometry, calculated (isolated molecules, Å, at the energy minimum):

47
C19H26O2
H 4.3566 -0.4058 -1.0490
C -3.6129 -2.5344 -0.0034
H 2.0684 2.2201 -2.4907
H -1.4701 -1.4184 -2.3795
C 0.4350 2.2073 -1.0949
H -5.6872 -2.9574 -0.3099
H 3.4586 0.8713 0.8526
C -4.7485 -2.2770 -2.1176
H -0.7214 0.5039 3.8166
H 0.7341 -2.0929 1.4021
H 2.7201 -1.6284 0.3612
H 3.0496 0.1731 -2.0936
H -0.2529 2.1842 4.0044
H 1.7078 -1.7084 -1.0965
C 2.8458 2.4407 -0.4861
C -1.1696 -1.1898 1.1579
H -0.5228 1.5313 1.5917
H 0.9557 0.9173 4.1984
C -2.4024 -1.7510 -1.9464
C 0.1953 -1.2285 1.7823
H 0.6504 0.2272 -1.8449
H 3.8396 2.7300 -0.8380
O -2.0860 -0.5021 1.5171
H -3.6153 -2.7926 1.0447
H 2.6273 3.0672 0.3835
H -3.5430 -1.5795 -3.7517
C 1.0435 0.0441 1.5701
H 1.9484 -0.1418 2.1618
C 0.3940 1.3064 2.1375
C 2.2715 -1.0431 -0.4433
C 0.4596 0.6946 -0.8737
H 1.0804 2.1386 1.9640
C -3.5651 -1.8450 -2.7045
C -4.7688 -2.6210 -0.7692
H 0.0403 -1.3664 2.8520
C 2.8699 0.9828 -0.0619
O -1.2451 -2.0544 0.1032
C -2.4434 -2.0969 -0.6060
C 3.3135 -0.0974 -1.0718
H -0.3293 2.4415 -1.8380
C 1.7947 2.7153 -1.5546
H 0.1503 2.7254 -0.1774
C 0.0772 1.2184 3.6248
H -5.6512 -2.3470 -2.7071
C 1.5274 0.1972 0.1224
H 1.7522 3.7844 -1.7662
H -0.5322 0.3571 -0.5721

Structure: CC[C@@H](CC(=O)Oc1ccccc1)[C@@]12CCCC[C@@H]1CC2

47
C19H26O2
H 3.4407 1.8971 0.6220
H -1.2349 -3.7672 -0.7733
H -3.3920 3.9450 3.0241
O -0.2147 2.7198 -1.5024
C 0.7720 -0.2842 -0.0936
H -1.9400 2.0938 2.2076
H 1.2627 -3.6667 -0.7466
H -1.1856 -3.4589 1.7673
H -4.3192 4.9737 -1.0283
C -3.8035 4.3471 -0.3148
C -0.2907 -3.4097 1.1449
H -1.2668 -2.0753 -0.2962
C 1.5217 -1.6243 -0.3130
H 3.6088 0.2788 -0.0511
H 0.2887 -1.6171 2.2138
C -3.9488 4.5789 1.0495
H 1.0800 -3.0650 2.7655
H 2.7524 -0.7295 -2.0200
H -2.8724 3.1266 -1.8285
H 0.0996 -4.4293 1.0817
H 1.7999 0.3749 1.6807
H 2.7927 1.5444 -0.9717
C 2.9392 1.1346 0.0276
C 1.6143 0.7493 0.6735
C 0.6879 -2.7557 -0.9514
H 1.0125 1.6517 0.8089
C -2.3367 2.5202 0.1546
H 0.9371 0.5520 -2.1188
H -0.0876 -0.4961 0.5427
O -1.5767 1.4241 -0.2425
C -3.2814 3.7717 1.9633
H 2.6436 -1.4870 1.5902
H 1.4155 -3.1547 -3.0355
C 2.3757 -1.6667 -1.6179
C -2.4673 2.7361 1.5166
C -2.9966 3.3125 -0.7728
H -0.5637 -0.3301 -1.7975
C -0.6528 -2.9784 -0.2940
H -4.5798 5.3838 1.3971
C 1.1777 -2.3397 -2.3546
C 0.1791 0.3418 -1.3687
C 2.0067 -2.1707 1.0276
H 0.5523 -1.6236 -2.8772
C -0.5195 1.6402 -1.0794
H 3.2082 -2.3630 -1.5110
C 0.7627 -2.5366 1.8648
H 2.5991 -3.0690 0.8368

Structure: CC[C@@H](CC(=O)Oc1ccccc1)[C@@]12CCCC[C@H]1CC2

23
C8H10N2O2S
S 1.9077 -1.9553 1.5472
H -0.5718 -0.5369 -2.8896
O -2.0029 -1.2868 -0.9174
H 4.0131 -1.1116 2.4415
H -1.5377 -0.7055 1.6942
C -1.0079 -0.8665 -0.3380
C -0.7625 -1.2184 1.1233
H 0.7626 0.6221 -2.6843
C 2.3509 0.3186 2.6162
H 0.2924 1.1244 2.4457
C 0.9727 0.3048 2.2644
C -1.1607 1.5032 -2.5389
N -2.4511 1.2381 -2.2397
O -0.7596 2.5754 -2.9515
N -0.1025 -0.0670 -0.9307
H -2.7102 0.3311 -1.8811
C -0.2154 0.3230 -2.3227
C 0.5815 -0.8672 1.6737
H 2.8459 1.1477 3.0966
H -3.1231 1.9779 -2.3250
H 0.6647 0.2784 -0.3802
H -0.9683 -2.2841 1.2128
C 2.9821 -0.8454 2.2836

Structure: NC(=O)CNC(=O)Cc1cccs1